Calculated conformers of O=C(Oc1csnn1)c1ncccn1 (isolated molecules, atoms numbered as in the SMILES, hydrogens last, from a machine-learned potential, ±0.4 kJ/mol):

conformer	shape	relative energy (kJ/mol)
1	O1-C2-O3-C4 0°; C2-O3-C4-C5 -4°; O1-C2-C9-N10 -180°	0.00
2	O1-C2-O3-C4 3°; C2-O3-C4-C5 -96°; O1-C2-C9-N10 -26°	5.40
3	O1-C2-O3-C4 158°; C2-O3-C4-C5 144°; O1-C2-C9-N10 137°	10.88